**Geometry, calculated (isolated molecules, Å, at the energy minimum)**

21
C10H8BrNO
H -0.78 0.27 -1.17
H 0.11 3.32 -1.88
C -0.69 2.75 -1.40
C 1.05 -0.17 1.59
C 1.15 -2.55 2.05
H 1.32 0.85 1.84
C -0.08 -1.74 0.14
C -2.04 1.34 -3.21
O 0.61 2.49 0.57
C 1.49 -1.24 2.37
C -1.43 2.00 -2.41
H 2.10 -1.04 3.24
N -0.22 0.58 -0.38
C -0.03 1.93 -0.30
H -1.34 3.47 -0.91
H 1.49 -3.37 2.66
H -2.57 0.78 -3.94
H -0.69 -1.94 -0.73
Br -0.10 -4.54 0.47
C 0.37 -2.78 0.93
C 0.27 -0.42 0.47

Structure: C#CCC(=O)Nc1cccc(Br)c1

19
C9H6N2O2
H -0.87 -1.76 -1.53
C -0.53 -1.22 -0.67
C 0.34 0.83 0.34
H -0.05 -1.63 2.67
C -0.05 -1.12 1.72
C -0.10 0.12 -0.81
H 1.10 2.74 1.01
N -0.94 -3.19 0.71
H 1.00 3.74 -1.27
H 0.71 0.73 2.46
C -0.49 -1.80 0.57
O -1.33 -3.77 -0.29
H 0.20 2.35 -3.17
O -0.89 -3.68 1.83
C 0.70 2.72 -1.09
C 0.36 0.18 1.60
N -0.15 0.68 -2.05
C 0.75 2.17 0.16
C 0.24 1.92 -2.17

Structure: O=[N+]([O-])c1ccc2cccnc2c1

33
C13H19N
H -0.97 -0.61 1.91
C -1.59 -0.37 -0.17
C 2.03 0.45 1.13
C 2.39 1.50 1.96
H 0.49 -2.02 0.96
H -2.90 -1.82 -1.11
H -2.97 1.22 -0.69
H -0.69 -1.40 -1.78
H -2.39 -2.27 0.52
H -2.31 0.50 1.65
C -1.36 0.16 1.24
N 2.27 2.79 1.64
C -2.69 -1.43 -0.12
H 2.16 -0.57 1.48
C -0.36 -1.03 -0.80
C 1.49 0.72 -0.12
C 1.03 -0.34 -1.08
H 1.00 2.35 -1.45
H 2.80 1.29 2.94
C -2.05 0.78 -1.07
H 2.61 -1.77 -0.34
H 1.76 -2.26 -1.82
C 1.66 -1.74 -0.87
H -3.60 -1.01 0.29
C 0.39 -2.18 -0.11
C 1.38 2.07 -0.47
H -1.29 1.57 -1.12
H 0.03 -3.20 -0.28
H -2.24 0.43 -2.09
H 1.11 0.06 -2.09
C 1.78 3.05 0.42
H -0.67 1.00 1.26
H 1.70 4.09 0.16

Structure: CC(C)(C)[C@@H]1CC[C@@H]1c1ccncc1

28
C11H12N4O
O -1.17 3.23 -1.52
C -0.67 1.90 -3.25
N -0.48 0.94 -0.12
H -0.42 -3.90 3.45
H -0.78 1.71 -4.31
H -1.75 0.16 3.05
H -2.01 -2.09 4.11
C -1.23 -1.90 3.39
N 0.79 -1.42 1.53
C 0.12 0.89 1.20
C -1.09 -0.65 2.80
C -0.06 -0.45 1.88
H 2.64 -1.28 -2.45
N 1.29 -0.32 -1.10
H -1.70 4.02 -1.43
H 1.35 -3.38 1.79
H 1.45 -0.84 -0.25
C -0.35 -2.91 3.03
H 1.19 1.11 1.16
C 0.30 0.61 -1.21
H -0.35 1.66 1.81
C 0.64 -2.62 2.10
H -0.98 1.80 -0.30
C 0.21 0.98 -2.55
N -1.35 2.92 -2.89
H 1.39 0.24 -4.31
C 1.18 0.19 -3.25
C 1.83 -0.58 -2.34

Structure: O/N=C\c1cc[nH]c1NCc1ccccn1

19
C6H8O4S
H -1.31 -2.72 0.30
H -0.12 5.22 -0.05
C -0.44 0.30 -0.34
O 0.18 1.68 1.50
H -0.40 -2.53 -2.19
C -0.31 -0.85 0.31
C 0.69 -3.03 -0.30
H -0.76 0.32 -1.38
O -1.05 -2.08 -1.63
O 1.21 -3.44 -1.30
O 1.14 -3.26 0.94
H 1.95 -3.79 0.85
C -0.57 -2.19 -0.32
H 1.02 4.16 0.81
C -0.00 4.28 0.47
S -0.41 2.98 -0.70
C -0.17 1.58 0.35
H -0.67 4.23 1.32
H 0.00 -0.85 1.35

Structure: CSC(=O)/C=C/[C@@H](O)C(=O)O

19
C6H8O4S
C -0.68 0.39 -0.92
S -1.58 0.64 -2.40
O 2.22 -0.03 3.03
H 0.58 -1.43 0.79
H -3.33 -0.71 -1.45
H -0.36 0.50 1.58
C 1.49 -0.84 0.91
O 2.59 -1.70 1.04
H 2.74 0.24 -0.50
H 1.09 1.16 -1.95
C -3.24 0.32 -1.77
O -1.21 0.08 0.13
H -3.92 0.52 -2.59
C 0.77 0.59 -1.09
H -3.45 0.99 -0.94
C 1.70 0.06 -0.28
H 3.02 -1.44 1.87
C 1.35 -0.02 2.20
O 0.23 0.68 2.33

Structure: CSC(=O)/C=C\[C@@H](O)C(=O)O